Computed conformers of CO[C@H]1CCS[C@@]2([C@H](O)CCO)[C@H]1C[C@H](N(C)C)[C@H]2OC (gas phase, atoms numbered as in the SMILES, hydrogens last, ±0.1 kcal/mol):

conformer: shape | relative energy (kcal/mol)
1: C1-O2-C3-C4 65°; S6-C7-C8-O9 69°; C7-C8-O9-H31 60°; C7-C8-C10-C11 -172°; C8-C10-C11-O12 -73°; hydrogen bond O9-H···O2 1.76 Å; hydrogen bond O12-H···O9 1.95 Å | 0.00
2: C1-O2-C3-C4 78°; S6-C7-C8-O9 46°; C7-C8-O9-H31 68°; C7-C8-C10-C11 66°; C8-C10-C11-O12 -81°; O2 on C3 axial; C8 on C7 axial; C19 on C7 equatorial; C14 on C13 equatorial; hydrogen bond O9-H···O2 1.80 Å | 0.02
3: C1-O2-C3-C4 64°; S6-C7-C8-O9 71°; C7-C8-O9-H31 60°; C7-C8-C10-C11 -164°; C8-C10-C11-O12 -179°; hydrogen bond O9-H···O2 1.81 Å | 0.94
4: C1-O2-C3-C4 65°; S6-C7-C8-O9 67°; C7-C8-O9-H31 59°; C7-C8-C10-C11 171°; C8-C10-C11-O12 49°; hydrogen bond O9-H···O2 1.77 Å | 2.21
5: C1-O2-C3-C4 71°; S6-C7-C8-O9 -60°; C7-C8-O9-H31 60°; C7-C8-C10-C11 -158°; C8-C10-C11-O12 66°; hydrogen bond O12-H···O2 1.98 Å | 4.50